Electron affinities of radicals, computed (isolated molecules, 298.15 K, ±2 kJ/mol):

radical	anion	electron affinity (kJ/mol)
C#CC1(C)[N]CCC1N	C#CC1(C)[N-]CCC1N	111
C#CC1(C)NCCC1[NH]	C#CC1(C)NCCC1[NH-]	127
C[N]C1CCCC1C#N	C[N-]C1CCCC1C#N	132
CNC1CCC[C]1C#N	CNC1CCC[C-]1C#N	139
[NH]c1cocc1Br	[NH-]c1cocc1Br	142
CSC1[CH]C(=O)N(C)C1	CSC1[CH-]C(=O)N(C)C1	174
CC(CC[N+](=O)[O-])O[O]	CC(CC[N+](=O)[O-])O[O-]	180
[O]N=CCB(O)O	[O-]N=CCB(O)O	212
C=CCN=C[CH]C(=O)O	C=CCN=C[CH-]C(=O)O	252
CC([O])(O)C1CO1	CC([O-])(O)C1CO1	259
[C]#CC1(C)NCCC1N	[C-]#CC1(C)NCCC1N	310
[O]B(O)CC=NO	[O-]B(O)CC=NO	356
C=CCN=CCC([O])=O	C=CCN=CCC(=O)[O-]	358